**Calculated conformers (isolated molecules, atoms numbered as in the SMILES, hydrogens last, from a machine-learned potential, ±0.1 kcal/mol)**

**CC(C)(C)[C@H]1[C@H]2NCNC[C@H]2N1COc1ccccc1**

conformer,shape,relative energy (kcal/mol)
1,C1-C2-C5-C6 51°; C11-N12-C13-O14 164°; N12-C13-O14-C15 -67°; C13-O14-C15-C16 -7°,0.00
2,C1-C2-C5-C6 54°; C11-N12-C13-O14 -61°; N12-C13-O14-C15 -174°; C13-O14-C15-C16 173°,0.03
3,C1-C2-C5-C6 166°; C11-N12-C13-O14 168°; N12-C13-O14-C15 -70°; C13-O14-C15-C16 -2°,0.88
4,C1-C2-C5-C6 171°; C11-N12-C13-O14 62°; N12-C13-O14-C15 76°; C13-O14-C15-C16 173°,1.01
5,C1-C2-C5-C6 172°; C11-N12-C13-O14 -60°; N12-C13-O14-C15 -179°; C13-O14-C15-C16 179°,1.61

**CC(C)(C)[C@H]1[C@@H]2NCNC[C@H]2N1COc1ccccc1**

conformer,shape,relative energy (kcal/mol)
1,C1-C2-C5-C6 -173°; C11-N12-C13-O14 -57°; N12-C13-O14-C15 -178°; C13-O14-C15-C16 177°; C5 on C6 equatorial; N12 on C11 equatorial,0.00
2,C1-C2-C5-C6 73°; C11-N12-C13-O14 64°; N12-C13-O14-C15 73°; C13-O14-C15-C16 -2°; C5 on C6 equatorial; N12 on C11 equatorial,0.82
3,C1-C2-C5-C6 58°; C11-N12-C13-O14 171°; N12-C13-O14-C15 -70°; C13-O14-C15-C16 2°; C5 on C6 equatorial; N12 on C11 equatorial,0.97
4,C1-C2-C5-C6 -176°; C11-N12-C13-O14 -57°; N12-C13-O14-C15 -174°; C13-O14-C15-C16 -111°; C5 on C6 equatorial; N12 on C11 equatorial,1.94
5,C1-C2-C5-C6 174°; C11-N12-C13-O14 168°; N12-C13-O14-C15 174°; C13-O14-C15-C16 8°; C5 on C6 equatorial; N12 on C11 equatorial,1.98